Distorted molecules: calculated positions (nm) and forces (kJ/mol/nm, ±9); atoms in the order of the SMILES, hydrogens last

## COC/C=C/[C@H]1C[C@H]1CC(C)=O

Energy above the relaxed shape: 53.8 kJ/mol

atom x y z Fx Fy Fz
C1 0.1896 -0.1968 -0.1585 -1293 2726 1070
O2 0.2842 -0.0923 -0.1732 1143 -823 -76
C3 0.2313 0.0370 -0.1823 363 93 446
C4 0.1768 0.0841 -0.0528 -3983 637 -88
C5 0.0414 0.1163 -0.0377 4020 -304 1628
C6 -0.0145 0.1602 0.0941 -616 230 -2365
C7 -0.1385 0.2513 0.0884 259 -37 268
C8 -0.1493 0.1085 0.1309 -125 54 1609
C9 -0.2200 0.0092 0.0447 -1388 -338 1054
C10 -0.1541 -0.1265 0.0327 631 1307 1080
C11 -0.0803 -0.1810 0.1549 -1815 -79 -874
O12 -0.1552 -0.1806 -0.0733 17 -1329 -1381
H13 0.1150 -0.1888 -0.2351 -439 -200 -660
H14 0.1348 -0.1837 -0.0635 181 -211 -196
H15 0.2364 -0.2888 -0.1587 1157 -1635 -165
H16 0.1545 0.0364 -0.2577 -459 346 -466
H17 0.3132 0.1045 -0.2107 -83 -390 -233
H18 0.2375 0.0886 0.0336 825 -6 638
H19 -0.0172 0.1109 -0.1240 -1132 -54 -1003
H20 0.0549 0.1799 0.1718 477 46 446
H21 -0.1825 0.2761 -0.0085 381 34 321
H22 -0.1423 0.3272 0.1663 -193 -109 -327
H23 -0.1582 0.0957 0.2401 -218 -114 -645
H24 -0.3218 -0.0098 0.0892 746 148 -269
H25 -0.2410 0.0490 -0.0531 153 -25 -458
H26 -0.0551 -0.2838 0.1328 228 -104 301
H27 0.0020 -0.1179 0.1742 1123 480 119
H28 -0.1480 -0.1692 0.2392 38 -344 225

## CC(=O)NCC[C@H](Br)c1ccc(C(F)(F)F)cc1

Energy above the relaxed shape: 230.4 kJ/mol

atom x y z Fx Fy Fz
C1 -0.0945 0.2781 -0.3580 2408 1031 1030
C2 -0.0893 0.1872 -0.2410 733 -480 5186
O3 -0.0420 0.2219 -0.1206 -1840 -1358 -5284
N4 -0.1460 0.0627 -0.2602 1187 1093 2527
C5 -0.1587 -0.0388 -0.1522 -57 -1429 -2338
C6 -0.0406 -0.1449 -0.1605 -939 2923 -1400
C7 0.0852 -0.0842 -0.1045 -183 -4235 2394
Br8 0.2317 -0.2070 -0.1596 110 118 -21
C9 0.0928 -0.0700 0.0471 -1661 -5583 -2818
C10 0.0977 0.0449 0.1041 231 6771 1719
C11 0.0929 0.0634 0.2467 589 65 -3143
C12 0.0843 -0.0489 0.3172 -631 613 3917
C13 0.0695 -0.0324 0.4765 3256 -681 -6310
F14 0.1300 -0.1373 0.5262 -218 -1037 1886
F15 -0.0534 -0.0214 0.5032 -2565 74 1966
F16 0.1384 0.0744 0.5095 11 1018 1263
C17 0.0730 -0.1724 0.2592 -697 -1993 879
C18 0.0683 -0.1878 0.1256 1210 -1228 -1905
H19 -0.1490 0.3664 -0.3282 -414 112 -247
H20 0.0108 0.3140 -0.3757 -925 -314 143
H21 -0.1259 0.2302 -0.4460 -751 -376 -1020
H22 -0.1851 0.0463 -0.3472 -732 -492 -1592
H23 -0.1538 0.0126 -0.0612 -77 724 1303
H24 -0.2587 -0.0939 -0.1623 1337 910 50
H25 -0.0290 -0.1760 -0.2653 97 205 356
H26 -0.0730 -0.2253 -0.1070 -534 -2309 1526
H27 0.1079 0.0004 -0.1480 1098 4156 -2162
H28 0.0976 0.1392 0.0403 206 -1330 822
H29 0.1081 0.1601 0.2858 -160 740 509
H30 0.0607 -0.2603 0.3217 91 154 51
H31 0.0682 -0.2947 0.0796 -177 2137 717

## C[S@](=O)C[C@H](O)[C@@H](O)[Si](C)(C)C

Energy above the relaxed shape: 28.8 kJ/mol

atom x y z Fx Fy Fz
C1 -0.1663 -0.3952 -0.1852 729 939 791
S2 -0.0313 -0.2790 -0.1414 -632 43 -421
O3 0.0155 -0.3179 -0.0051 2 -114 234
C4 -0.1393 -0.1335 -0.1226 303 -491 148
C5 -0.0626 -0.0029 -0.0935 -362 -1388 941
O6 0.0208 0.0270 -0.1980 1531 134 -850
C7 0.0174 -0.0048 0.0372 -878 -218 942
O8 0.1369 -0.0763 0.0216 854 -1603 -246
Si9 0.0680 0.1650 0.1011 702 275 343
C10 -0.0816 0.2722 0.1039 17 1597 -255
C11 0.1999 0.2399 -0.0107 -500 -435 -413
C12 0.1354 0.1470 0.2786 91 -1719 -1434
H13 -0.2383 -0.3939 -0.1038 -134 28 -106
H14 -0.1172 -0.4899 -0.1895 137 -667 -199
H15 -0.2057 -0.3637 -0.2802 -258 -54 -288
H16 -0.1907 -0.1266 -0.2179 -68 190 -197
H17 -0.2117 -0.1597 -0.0450 72 114 67
H18 -0.1398 0.0702 -0.0858 -515 828 5
H19 0.1094 -0.0083 -0.1729 -788 306 -226
H20 -0.0420 -0.0541 0.1180 16 355 -479
H21 0.1187 -0.1747 0.0297 60 1223 -116
H22 -0.1612 0.2327 0.1644 -412 -267 256
H23 -0.1211 0.2934 0.0027 162 -127 428
H24 -0.0550 0.3720 0.1489 -206 -811 -397
H25 0.1601 0.2576 -0.1132 235 -49 692
H26 0.2821 0.1674 -0.0193 -46 370 62
H27 0.2342 0.3343 0.0319 174 -59 -99
H28 0.0575 0.1049 0.3424 133 250 177
H29 0.2194 0.0736 0.2746 -565 419 88
H30 0.1757 0.2383 0.3139 144 934 549

## O=CCO/C=C\Cc1ccccc1

Energy above the relaxed shape: 65.2 kJ/mol

atom x y z Fx Fy Fz
O1 0.1827 0.0892 -0.2887 -16 20 -21
C2 0.1489 0.0369 -0.1854 36 -15 -8
C3 0.2284 -0.0760 -0.1227 179 134 109
O4 0.1587 -0.1367 -0.0158 -644 -1260 -1382
C5 0.0609 -0.2275 -0.0665 -3129 4979 9077
C6 -0.0536 -0.2323 0.0152 2097 -704 -2514
C7 -0.0835 -0.1481 0.1366 295 26 -208
C8 -0.0901 -0.0007 0.1039 19 34 -37
C9 0.0008 0.0893 0.1589 6 -39 26
C10 -0.0030 0.2242 0.1248 23 33 17
C11 -0.0981 0.2708 0.0348 -9 4 -23
C12 -0.1898 0.1818 -0.0204 -3 5 5
C13 -0.1857 0.0473 0.0142 -7 -36 12
H14 0.0595 0.0692 -0.1293 1 -4 5
H15 0.3203 -0.0345 -0.0813 30 38 -51
H16 0.2551 -0.1486 -0.2000 49 53 -9
H17 0.0784 -0.2785 -0.1454 1262 -3211 -5056
H18 -0.1256 -0.3057 -0.0183 -210 -20 142
H19 -0.1784 -0.1800 0.1796 7 -44 -57
H20 -0.0071 -0.1640 0.2128 23 5 -12
H21 0.0760 0.0530 0.2277 0 8 -13
H22 0.0687 0.2927 0.1681 -15 -16 -9
H23 -0.1005 0.3753 0.0074 -4 -3 5
H24 -0.2642 0.2171 -0.0904 6 2 4
H25 -0.2565 -0.0218 -0.0299 4 12 -2

## CC(=O)CCOC(=O)OCC(C)=O

Energy above the relaxed shape: 167.3 kJ/mol

atom x y z Fx Fy Fz
C1 0.3792 0.0258 0.2107 -3933 -2249 -5434
C2 0.2589 0.1267 0.1856 2131 -4935 -2573
O3 0.2456 0.2155 0.2583 -1110 3774 2517
C4 0.1679 0.0949 0.0637 1311 2431 835
C5 0.0666 0.2050 0.0541 -425 393 -1093
O6 -0.0195 0.1808 -0.0631 1376 1501 1683
C7 -0.1125 0.0927 -0.0374 1522 3011 -8119
O8 -0.1283 0.0269 0.0529 -1695 -3505 5425
O9 -0.1717 0.0828 -0.1661 -432 -715 2275
C10 -0.2584 -0.0271 -0.1633 -469 -589 -1644
C11 -0.1871 -0.1621 -0.1678 -1925 30 455
C12 -0.2801 -0.2833 -0.1535 1953 -2244 -4299
O13 -0.0689 -0.1664 -0.1709 1827 -506 -199
H14 0.4475 0.0271 0.1222 -427 68 760
H15 0.3311 -0.0813 0.2101 976 1786 154
H16 0.4242 0.0454 0.2956 2130 959 3937
H17 0.1223 0.0020 0.0750 -705 -1539 231
H18 0.2281 0.0948 -0.0249 479 -215 -477
H19 0.1058 0.3076 0.0412 16 -781 -6
H20 0.0067 0.2018 0.1419 -590 231 608
H21 -0.3207 -0.0300 -0.0761 -549 242 393
H22 -0.3186 -0.0190 -0.2551 -88 -59 421
H23 -0.3221 -0.2888 -0.0630 -1384 114 3517
H24 -0.3656 -0.2868 -0.2256 742 453 346
H25 -0.2252 -0.3876 -0.1698 -732 2340 289

## C=C(C)C[C@H](Br)c1ccc(C(F)(F)F)cc1

Energy above the relaxed shape: 34.6 kJ/mol

atom x y z Fx Fy Fz
C1 0.2322 0.0887 -0.1362 30 20 32
C2 0.2155 -0.0418 -0.1143 -33 85 49
C3 0.2984 -0.1172 -0.0145 -3 -15 -8
C4 0.1111 -0.1204 -0.1892 -2474 4422 2706
C5 0.0042 -0.1768 -0.0958 -72 121 52
Br6 -0.1241 -0.2799 -0.2034 10 -5 -8
C7 -0.0684 -0.0726 -0.0162 0 -44 2
C8 -0.0679 -0.0797 0.1227 -24 43 -12
C9 -0.1299 0.0188 0.1990 12 -27 28
C10 -0.1930 0.1247 0.1356 -7 21 5
C11 -0.2637 0.2294 0.2163 0 -27 -31
F12 -0.2551 0.3502 0.1596 4 24 -10
F13 -0.3944 0.2021 0.2292 -5 -7 0
F14 -0.2139 0.2396 0.3398 6 5 31
C15 -0.1951 0.1324 -0.0036 -17 8 6
C16 -0.1330 0.0342 -0.0788 12 -23 0
H17 0.1709 0.1419 -0.2076 -12 6 -8
H18 0.3073 0.1455 -0.0828 2 -13 -19
H19 0.2374 -0.1519 0.0692 -2 -2 -1
H20 0.3777 -0.0546 0.0257 6 4 2
H21 0.3435 -0.2055 -0.0602 4 -3 3
H22 0.0637 -0.0572 -0.2643 -41 62 68
H23 0.1520 -0.1942 -0.2353 2579 -4640 -2882
H24 0.0467 -0.2511 -0.0289 10 -6 0
H25 -0.0187 -0.1624 0.1719 13 -16 11
H26 -0.1286 0.0131 0.3069 0 2 -20
H27 -0.2447 0.2152 -0.0521 1 2 -6
H28 -0.1356 0.0396 -0.1868 -1 2 8